# Reaction enthalpies from bond strengths (computed, gas phase, 298.15 K, bond dissociation enthalpies in kcal/mol, from a machine-learned potential, ±0.5 kcal/mol)

CC(=O)C(O)OC(F)(F)F + N -> CC(=O)C(N)O + OC(F)(F)F: ΔH -2.6 kcal/mol
  broken: C-O in CC(=O)C(O)OC(F)(F)F 82.8, N-H in N 107.2
  formed: C-N in CC(=O)C(N)O 73.1, O-H in OC(F)(F)F 119.5

[N-]=[N+]=NC(=O)CC(F)F + CCl -> CCC(=O)N=[N+]=[N-] + FC(F)Cl: ΔH 0.5 kcal/mol
  broken: C-C in [N-]=[N+]=NC(=O)CC(F)F 89.0, C-Cl in CCl 83.6
  formed: C-C in CCC(=O)N=[N+]=[N-] 85.9, C-Cl in FC(F)Cl 86.2

CS(=O)CSCC(F)F + O -> OCC(F)F + CS(=O)CS: ΔH 10.7 kcal/mol
  broken: C-S in CS(=O)CSCC(F)F 76.8, O-H in O 118.6
  formed: C-O in OCC(F)F 95.8, S-H in CS(=O)CS 88.9